Reaction enthalpies from bond strengths, computed (gas phase, 298.15 K, bond dissociation enthalpies in kJ/mol, ±3 kJ/mol)

CS(=O)(=O)C1CCN(C(F)(F)F)C(=O)C1 + ClCl → Cl + CS(=O)(=O)C1CC(=O)N(C(F)(F)F)CC1Cl
Broken: H-C in CS(=O)(=O)C1CCN(C(F)(F)F)C(=O)C1 413.6, Cl-Cl in ClCl 242.0
Formed: H-Cl in Cl 431.1, C-Cl in CS(=O)(=O)C1CC(=O)N(C(F)(F)F)CC1Cl 339.1
ΔH = 655.6 - 770.2 = -114.6 kJ/mol

COC(=O)c1ncccc1C#N + Br → N#Cc1cccnc1Br + COC=O
Broken: C-C in COC(=O)c1ncccc1C#N 407.3, Br-H in Br 364.7
Formed: C-Br in N#Cc1cccnc1Br 321.1, C-H in COC=O 415.9
ΔH = 772.0 - 737.0 = 35.0 kJ/mol